## Calculated geometry and vibrations (gas phase, Å, at the energy minimum)

### CCN1C[C@H](N(C)CBr)Cc2c(Cl)cccc21, C13H18BrClN2

Frequencies (harmonic, cm-1): 27, 32, 50, 70, 85, 106, 141, 167, 180, 203, 211, 223, 262, 328, 336, 354, 369, 394, 417, 433, 471, 490, 504, 519, 539, 585, 594, 610, 709, 750, 778, 783, 796, 818, 853, 874, 916, 930, 944, 972, 976, 1016, 1050, 1086, 1097, 1108, 1115, 1120, 1147, 1153, 1182, 1208, 1212, 1220, 1230, 1250, 1281, 1290, 1305, 1322, 1353, 1374, 1378, 1388, 1390, 1409, 1414, 1432, 1457, 1482, 1490, 1501, 1504, 1505, 1506, 1514, 1520, 1522, 1543, 1615, 1642, 2977, 2990, 3002, 3040, 3042, 3050, 3089, 3093, 3106, 3120, 3122, 3126, 3146, 3154, 3192, 3220, 3225, 3234
Zero-point energy: 771.9 kJ/mol
Entropy at 298.15 K (vibrations below 60 cm^-1 counted as 60): 556.3 J/(mol K)
Rotational constants (GHz): 0.522, 0.197, 0.156

35
CCN1C[C@H](N(C)CBr)Cc2c(Cl)cccc21 C13H18BrClN2
C 3.022 0.167 -1.740
C 1.894 -0.828 -1.495
N 0.866 -0.352 -0.583
C 1.226 -0.415 0.819
C -0.003 -0.280 1.701
N -1.009 -1.316 1.445
C -2.049 -1.365 2.460
C -0.559 -2.563 1.057
Br 0.534 -3.570 2.511
C -0.588 1.102 1.452
C -0.742 1.380 -0.021
C -1.626 2.355 -0.475
Cl -2.541 3.275 0.685
C -1.815 2.652 -1.817
C -1.074 1.939 -2.746
C -0.175 0.965 -2.343
C 0.003 0.663 -0.985
H 2.638 1.092 -2.168
H 3.755 -0.252 -2.427
H 3.533 0.410 -0.809
H 1.429 -1.119 -2.436
H 2.297 -1.743 -1.058
H 1.917 0.388 1.107
H 1.737 -1.359 1.002
H 0.329 -0.360 2.744
H -1.635 -1.624 3.440
H -2.558 -0.408 2.528
H -2.782 -2.119 2.181
H 0.139 -2.533 0.234
H -1.372 -3.256 0.890
H 0.071 1.847 1.905
H -1.549 1.217 1.946
H -2.512 3.421 -2.110
H -1.191 2.149 -3.800
H 0.391 0.439 -3.096

### C1CCC[C@H]2SCCCSC[C@H]2CC1, C12H22S2

Frequencies (harmonic, cm-1): 62, 91, 100, 134, 151, 174, 192, 213, 247, 276, 289, 311, 324, 341, 361, 393, 438, 448, 491, 515, 578, 630, 681, 702, 734, 749, 766, 808, 831, 841, 884, 894, 910, 938, 953, 959, 1001, 1015, 1024, 1032, 1078, 1088, 1106, 1124, 1134, 1151, 1155, 1161, 1176, 1218, 1225, 1238, 1268, 1270, 1275, 1280, 1297, 1312, 1315, 1334, 1341, 1349, 1371, 1378, 1379, 1385, 1388, 1396, 1403, 1410, 1462, 1467, 1486, 1486, 1489, 1492, 1494, 1500, 1511, 1516, 3016, 3018, 3020, 3024, 3027, 3028, 3039, 3039, 3044, 3050, 3054, 3055, 3060, 3064, 3067, 3073, 3082, 3086, 3090, 3093, 3097, 3118
Zero-point energy: 853.1 kJ/mol
Entropy at 298.15 K (vibrations below 60 cm^-1 counted as 60): 489.8 J/(mol K)
Rotational constants (GHz): 0.853, 0.383, 0.325

36
C1CCC[C@H]2SCCCSC[C@H]2CC1 C12H22S2
C 1.025 1.906 -2.416
C -0.230 1.270 -3.028
C -1.427 0.997 -2.097
C -1.479 -0.356 -1.373
C -0.823 -0.429 0.017
S -0.772 -2.214 0.368
C -0.563 -2.418 2.161
C -1.296 -1.444 3.091
C -0.394 -0.397 3.739
S 0.121 1.026 2.752
C 1.162 0.284 1.461
C 0.517 0.293 0.079
C 1.501 -0.191 -0.993
C 2.070 0.942 -1.843
H 1.521 2.500 -3.186
H 0.714 2.624 -1.653
H -0.588 1.956 -3.798
H 0.036 0.347 -3.553
H -2.321 1.040 -2.721
H -1.530 1.817 -1.380
H -2.521 -0.650 -1.243
H -1.041 -1.116 -2.026
H -1.494 0.036 0.741
H -0.947 -3.426 2.312
H 0.496 -2.449 2.414
H -1.728 -2.029 3.906
H -2.130 -0.965 2.577
H -0.920 0.066 4.575
H 0.496 -0.878 4.149
H 2.079 0.873 1.426
H 1.440 -0.725 1.762
H 0.275 1.341 -0.120
H 1.006 -0.910 -1.646
H 2.321 -0.743 -0.528
H 2.634 0.501 -2.668
H 2.789 1.522 -1.258

### C1CCC[C@H]2SCCCSC[C@@H]2CC1, C12H22S2

Frequencies (harmonic, cm-1): 51, 74, 126, 150, 160, 175, 201, 232, 244, 265, 278, 304, 308, 337, 363, 401, 419, 476, 484, 518, 609, 659, 680, 701, 713, 752, 765, 800, 814, 851, 860, 874, 883, 932, 967, 968, 975, 1003, 1024, 1046, 1074, 1094, 1098, 1120, 1131, 1150, 1151, 1164, 1184, 1208, 1230, 1241, 1265, 1275, 1281, 1286, 1298, 1310, 1324, 1334, 1338, 1350, 1371, 1382, 1384, 1389, 1392, 1397, 1406, 1413, 1451, 1464, 1467, 1483, 1488, 1488, 1491, 1494, 1510, 1516, 3002, 3012, 3013, 3019, 3023, 3025, 3037, 3042, 3052, 3055, 3059, 3060, 3063, 3066, 3070, 3070, 3078, 3083, 3102, 3120, 3121, 3124
Zero-point energy: 853.1 kJ/mol
Entropy at 298.15 K (vibrations below 60 cm^-1 counted as 60): 488.3 J/(mol K)
Rotational constants (GHz): 0.918, 0.381, 0.316

36
C1CCC[C@H]2SCCCSC[C@@H]2CC1 C12H22S2
C 2.525 -0.201 -1.479
C 1.871 -1.065 -2.564
C 0.615 -1.833 -2.168
C -0.612 -0.995 -1.825
C -0.516 -0.089 -0.587
S -2.183 0.641 -0.418
C -1.796 2.276 0.279
C -2.509 2.569 1.589
C -2.360 1.476 2.640
S -0.669 0.853 2.853
C -0.728 -0.732 1.953
C 0.064 -0.833 0.647
C 1.525 -0.443 0.915
C 2.603 -0.852 -0.091
H 2.022 0.764 -1.399
H 3.537 0.030 -1.819
H 1.652 -0.441 -3.434
H 2.609 -1.800 -2.895
H 0.847 -2.514 -1.347
H 0.339 -2.476 -3.007
H -1.457 -1.674 -1.673
H -0.873 -0.369 -2.680
H 0.120 0.764 -0.816
H -0.720 2.302 0.437
H -2.051 3.032 -0.463
H -3.576 2.726 1.410
H -2.114 3.511 1.979
H -2.675 1.853 3.612
H -2.987 0.621 2.398
H -0.314 -1.469 2.642
H -1.776 -0.974 1.795
H 0.037 -1.904 0.415
H 1.562 0.642 1.050
H 1.805 -0.873 1.881
H 2.623 -1.941 -0.194
H 3.559 -0.583 0.363

### FC(F)(F)/C=C\S, C3H3F3S

Frequencies (harmonic, cm-1): 25, 163, 233, 291, 300, 466, 498, 548, 588, 700, 731, 752, 870, 956, 1022, 1163, 1176, 1235, 1308, 1409, 1679, 2723, 3197, 3216
Zero-point energy: 151.0 kJ/mol
Entropy at 298.15 K (vibrations below 60 cm^-1 counted as 60): 352.1 J/(mol K)
Rotational constants (GHz): 4.471, 1.321, 1.238

10
FC(F)(F)/C=C\S C3H3F3S
F 0.438 -1.784 -0.151
C -0.746 -1.178 -0.276
F -1.222 -1.484 -1.492
F -1.577 -1.742 0.611
C -0.668 0.294 -0.082
C 0.430 1.001 0.198
S 2.062 0.409 0.406
H -1.616 0.802 -0.182
H 0.321 2.069 0.312
H 2.579 1.614 0.656

### C=C(CO)CO/C=C/[N+](=O)[O-], C6H9NO4

Frequencies (harmonic, cm-1): 29, 52, 64, 108, 161, 182, 221, 258, 287, 351, 367, 398, 501, 520, 556, 611, 739, 743, 781, 823, 856, 946, 956, 986, 998, 1006, 1019, 1060, 1066, 1188, 1243, 1279, 1293, 1329, 1335, 1370, 1399, 1411, 1418, 1454, 1509, 1512, 1574, 1690, 1716, 3044, 3053, 3096, 3107, 3152, 3230, 3244, 3274, 3832
Zero-point energy: 409.1 kJ/mol
Entropy at 298.15 K (vibrations below 60 cm^-1 counted as 60): 443.3 J/(mol K)
Rotational constants (GHz): 1.696, 0.640, 0.530

20
C=C(CO)CO/C=C/[N+](=O)[O-] C6H9NO4
C -1.814 0.914 0.257
C -1.235 0.153 -0.669
C -1.014 0.625 -2.076
O 0.374 0.795 -2.350
C -0.729 -1.237 -0.397
O -0.583 -1.530 0.991
C 0.499 -1.042 1.599
C 1.463 -0.298 1.043
N 2.560 0.137 1.870
O 3.387 0.858 1.324
O 2.611 -0.218 3.041
H -1.941 0.573 1.274
H -2.172 1.904 0.009
H -1.359 -0.120 -2.794
H -1.570 1.547 -2.253
H 0.675 1.568 -1.866
H -1.446 -1.970 -0.763
H 0.218 -1.402 -0.913
H 0.550 -1.308 2.644
H 1.527 0.049 0.028

### OB(O)CCCCl, C3H8BClO2

Frequencies (harmonic, cm-1): 34, 47, 155, 191, 275, 370, 419, 458, 514, 528, 633, 679, 741, 810, 888, 961, 1002, 1010, 1039, 1107, 1156, 1166, 1270, 1299, 1339, 1387, 1421, 1424, 1457, 1485, 1500, 3020, 3041, 3064, 3087, 3101, 3162, 3851, 3896
Zero-point energy: 316.9 kJ/mol
Entropy at 298.15 K (vibrations below 60 cm^-1 counted as 60): 378.5 J/(mol K)
Rotational constants (GHz): 3.610, 1.061, 0.992

15
OB(O)CCCCl C3H8BClO2
O -1.700 -0.746 0.723
B -1.420 0.260 -0.153
O -2.384 1.213 -0.338
C -0.046 0.260 -0.924
C 1.012 -0.692 -0.371
C 1.485 -0.333 1.021
Cl 2.297 1.268 1.051
H -2.574 -0.648 1.106
H -2.122 1.903 -0.947
H -0.260 -0.012 -1.963
H 0.358 1.274 -0.968
H 1.876 -0.729 -1.036
H 0.601 -1.702 -0.312
H 2.218 -1.045 1.388
H 0.659 -0.272 1.723